# Bonds broken and formed (computed, isolated molecules, 298.15 K, bond dissociation enthalpies in kJ/mol, machine-learned potential, ±3 kJ/mol)

O=P(O)(O)OC=CCc1ccccc1 + CCl → C + O=P(O)(O)OC=CCc1ccc(Cl)cc1: ΔH -16 kJ/mol
  broken: H-C in O=P(O)(O)OC=CCc1ccccc1 474, C-Cl in CCl 350
  formed: H-C in C 438, C-Cl in O=P(O)(O)OC=CCc1ccc(Cl)cc1 402